# Reaction thermochemistry (computed, gas phase, 298.15 K, machine-learned potential, ±0.6 kcal/mol)

{"reaction": "C=CC(Cl)C(=O)OCCO + Cl -> C=CCC(=O)OCCO + ClCl", "type": "reverse of the chlorination of a saturated carbon", "heat_of_reaction_kcal_per_mol": 25.6, "delta_g_kcal_per_mol": 25.3}
{"reaction": "O=C(CCCCl)OCCl -> C=CCC(=O)OCCl + Cl", "type": "reverse of the addition of hydrogen chloride to the C=C bond", "heat_of_reaction_kcal_per_mol": 16.5, "delta_g_kcal_per_mol": 5.1}